Deprotonation enthalpies (computed, isolated molecules, 298.15 K, ±1.9 kJ/mol):

**COC(=O)CN=C=S**

ion formed: atom; deprotonation enthalpy (kJ/mol)
COC(=O)[CH-]N=C=S: C; 1438

**CS(=O)(=O)CN=C=S**

CS(=O)(=O)[CH-]N=C=S: C; 1433
[CH2-]S(=O)(=O)CN=C=S: C; 1474

**N#CCN=C=S**

N#C[CH-]N=C=S: C; 1428